# Bonds broken and formed, computed (gas phase, 298.15 K, bond dissociation enthalpies in kJ/mol, ±2 kJ/mol)

c1nc2c(s1)SCCC2 + hydrogen chloride, Cl → Clc1nc2c(s1)SCCC2 + hydrogen, [H][H]
Broken: C-H in c1nc2c(s1)SCCC2 464.4, Cl-H in hydrogen chloride, Cl 431.1
Formed: C-Cl in Clc1nc2c(s1)SCCC2 388.2, H-H in hydrogen, [H][H] 435.4
ΔH = 895.5 - 823.6 = 71.9 kJ/mol